Distorted molecules, calculated positions (Å) and forces (meV/Å, ±9). Atoms in the order of the SMILES, hydrogens last

# C[Si](C)(C)/C=C(\O)CCC(=O)O

Energy above the relaxed shape: 460 meV

{"atoms": ["C", "Si", "C", "C", "C", "C", "O", "C", "C", "C", "O", "O", "H", "H", "H", "H", "H", "H", "H", "H", "H", "H", "H", "H", "H", "H", "H", "H"],
 "positions": [[0.15, -1.411, 2.806], [-0.386, -1.754, 1.05], [-2.184, -1.285, 0.846], [-0.172, -3.573, 0.674], [0.672, -0.805, -0.151], [0.736, 0.534, -0.196], [0.013, 1.273, 0.691], [1.568, 1.31, -1.18], [0.757, 2.049, -2.246], [0.118, 3.32, -1.767], [0.08, 3.676, -0.713], [-0.423, 4.021, -2.772], [1.184, -1.72, 2.967], [0.079, -0.345, 3.023], [-0.477, -1.948, 3.52], [-2.813, -1.83, 1.552], [-2.319, -0.217, 1.021], [-2.536, -1.511, -0.161], [0.87, -3.88, 0.786], [-0.772, -4.184, 1.35], [-0.48, -3.805, -0.346], [1.288, -1.329, -0.873], [0.095, 2.212, 0.47], [2.227, 0.607, -1.682], [2.196, 2.026, -0.646], [1.389, 2.315, -3.093], [-0.034, 1.412, -2.646], [-0.824, 4.807, -2.381]],
 "forces": [[12.0, -13.0, 1.0], [-3.0, 2.0, 10.0], [-3.0, 2.0, 3.0], [22.0, 1.0, -8.0], [-12.0, 37.0, 13.0], [78.0, -78.0, -91.0], [-51.0, 126.0, 34.0], [-48.0, 19.0, 14.0], [45.0, -173.0, -372.0], [476.0, -3274.0, -8807.0], [-281.0, 3267.0, 10113.0], [-280.0, 266.0, -900.0], [-16.0, 8.0, -1.0], [-1.0, 2.0, -1.0], [2.0, 3.0, -2.0], [2.0, 2.0, 3.0], [0.0, -10.0, -4.0], [2.0, 4.0, -3.0], [-6.0, 5.0, 3.0], [-8.0, -13.0, 6.0], [-6.0, 0.0, -2.0], [-5.0, 11.0, 7.0], [6.0, -96.0, 37.0], [8.0, 4.0, 1.0], [18.0, 1.0, 15.0], [18.0, -43.0, -13.0], [15.0, -19.0, -11.0], [17.0, -43.0, -43.0]]}

# C[S@@](=O)C[C@@H](O)[C@H](O)C=O

Energy above the relaxed shape: 1525 meV

{"atoms": ["C", "S", "O", "C", "C", "O", "C", "O", "C", "O", "H", "H", "H", "H", "H", "H", "H", "H", "H", "H"],
 "positions": [[1.747, 2.152, -1.409], [1.953, 0.631, -0.734], [2.647, 0.72, 0.511], [0.272, 0.196, -0.485], [0.152, -1.093, 0.522], [0.513, -0.723, 1.77], [-1.244, -1.62, 0.639], [-1.783, -1.992, -0.612], [-2.242, -0.494, 1.111], [-3.218, -0.163, 0.517], [1.258, 2.807, -0.717], [1.085, 2.124, -2.322], [2.705, 2.571, -1.647], [-0.207, 1.066, 0.111], [-0.295, -0.03, -1.366], [0.781, -1.85, 0.051], [1.454, -0.292, 1.76], [-1.184, -2.332, 1.288], [-2.589, -1.616, -0.807], [-1.968, -0.045, 2.099]],
 "forces": [[-1523.0, 2380.0, -1669.0], [-143.0, -3841.0, -3763.0], [1105.0, 571.0, 3565.0], [-1916.0, 172.0, 3424.0], [777.0, 1993.0, -3101.0], [2975.0, 1208.0, 2056.0], [-2953.0, 5878.0, -4953.0], [3969.0, -2632.0, 158.0], [2161.0, -603.0, 2354.0], [-727.0, 54.0, -913.0], [-295.0, 518.0, 603.0], [869.0, -268.0, 813.0], [491.0, 78.0, -251.0], [447.0, -1178.0, -977.0], [86.0, 122.0, -741.0], [133.0, -366.0, 185.0], [-2341.0, -1063.0, -203.0], [-209.0, -4579.0, 3901.0], [-2687.0, 1605.0, 34.0], [-217.0, -49.0, -519.0]]}

# C/C=C\CN[N+](=O)[O-]

Energy above the relaxed shape: 4683 meV

{"atoms": ["C", "C", "C", "C", "N", "N", "O", "O", "H", "H", "H", "H", "H", "H", "H", "H"],
 "positions": [[-1.558, 1.253, -1.119], [-1.549, -0.241, -0.37], [-0.829, -0.521, 0.658], [0.34, 0.037, 1.031], [1.595, -0.43, 1.056], [2.085, -0.506, -0.328], [1.723, 0.311, -1.158], [2.643, -1.594, -0.626], [-1.257, 0.826, -2.355], [-0.564, 1.658, -0.793], [-2.313, 1.744, -1.18], [-2.369, -0.89, -0.723], [-0.986, -1.496, 0.907], [0.666, 1.192, 0.686], [0.283, 0.199, 2.172], [1.736, -1.487, 1.35]],
 "forces": [[12519.0, -10717.0, -2101.0], [-4138.0, 4522.0, -3936.0], [-1299.0, -2554.0, -2334.0], [1907.0, 9516.0, 5816.0], [5109.0, -5580.0, -1569.0], [-507.0, -3143.0, -1710.0], [641.0, 224.0, 1196.0], [-71.0, 1982.0, 856.0], [-1008.0, 1549.0, 3424.0], [-1519.0, 494.0, -423.0], [-8989.0, 5803.0, -116.0], [570.0, 267.0, 464.0], [-229.0, -2747.0, 1563.0], [-2072.0, -2618.0, 611.0], [-523.0, 349.0, -1026.0], [-391.0, 2654.0, -716.0]]}